**Geometry, calculated (isolated molecules, Å, at the energy minimum)**

33
C9H18N4O2
C 0.001 2.508 0.699
H -3.351 -1.053 1.864
C -0.689 -2.381 0.027
H -2.677 -2.685 1.945
H -2.821 -1.703 3.413
C 0.756 -0.859 -0.908
H 1.399 3.659 -1.241
N 0.852 1.880 -0.303
H -0.586 -1.571 2.664
H 0.575 2.858 1.570
N 0.522 -2.276 -0.878
H 2.516 2.309 -1.490
O 2.048 -0.143 -0.814
C -0.053 -0.224 -2.050
N 0.713 0.245 -3.064
H 2.503 3.168 0.061
H 1.662 0.492 -2.848
H -1.666 -0.416 0.216
H 2.201 0.900 1.007
H 0.297 -2.648 -1.792
C -0.912 -0.982 0.758
C 0.485 -0.474 0.509
H -0.752 1.803 1.043
H -1.566 -2.661 -0.551
C -2.595 -1.669 2.349
N -1.290 -1.055 2.149
H -0.500 -3.144 0.785
H 0.238 0.717 -3.811
C 1.448 0.693 0.236
H 1.134 -1.160 1.065
H -0.497 3.365 0.251
C 1.874 2.804 -0.764
O -1.268 -0.298 -2.098

Structure: CN[C@@H]1CN[C@]2(C(N)=O)O[C@@H](N(C)C)[C@@H]12

38
C12H22N2OS
N 0.735 -0.979 0.832
C -3.408 -2.702 -0.445
H 3.066 1.326 0.210
H 0.491 1.959 -0.497
H 1.236 0.950 3.224
H -1.611 1.002 -0.589
C 2.191 0.708 -0.027
H -4.257 -0.692 -1.083
C 2.135 -0.564 0.813
C 0.991 2.350 1.565
H -3.534 -3.548 -1.117
H 2.815 -0.387 -1.622
C 2.490 1.488 -2.320
H 0.353 3.217 1.397
H 2.475 -0.345 1.827
C -1.162 0.016 -0.413
C -3.347 -1.289 -1.066
H 0.171 2.311 3.589
H 2.013 2.711 1.697
N 2.157 0.364 -1.451
H -4.160 -2.756 0.342
H -2.761 -0.558 0.885
C -2.272 -0.936 -0.015
H -2.905 -1.318 -2.060
H 2.505 1.153 -3.355
C 0.489 1.625 2.807
H 0.343 -0.146 -1.677
H 1.727 2.260 -2.232
H 2.766 -1.363 0.423
C 0.881 1.406 0.357
H -1.771 -2.822 1.137
S -0.942 0.685 2.240
H 0.550 -1.585 0.042
O -0.575 -0.473 -1.605
H -1.237 -2.776 -0.561
C -2.002 -2.450 0.142
H 3.458 1.939 -2.077
C -0.095 0.219 0.682

Structure: CN[C@@H]1CN[C@@]2([C@@H](O)C3CCC3)SCC[C@@H]12

38
C12H22N2OS
H -1.052 -1.968 -2.537
C 0.907 -2.609 -0.094
H 0.847 0.601 -1.173
H 1.221 0.260 -4.239
H 1.805 -2.002 -0.210
H 1.044 -3.528 -0.663
C -0.866 2.360 1.768
H 1.574 -2.843 1.987
H -1.867 2.148 2.144
C 0.290 -0.098 -3.804
C 0.664 -2.933 1.399
H -1.464 0.792 -1.831
C 0.529 0.334 0.744
N -1.818 -0.203 0.032
H -2.693 -0.482 -1.873
C -1.729 -0.197 -1.453
H 1.705 2.724 1.307
H -1.181 -2.522 -0.329
S -0.617 -1.778 2.061
H 0.032 0.669 2.806
N 0.545 -0.599 -2.457
C -0.632 -1.223 -1.851
C -0.571 -0.742 0.532
H 0.089 4.334 2.332
H -1.978 0.733 0.373
H 1.989 2.175 2.980
C 1.232 2.379 2.224
H -0.919 2.709 0.737
C 0.216 1.259 1.910
C 0.041 3.283 2.608
H 0.274 -3.941 1.518
H 1.463 -0.190 0.993
H -0.191 3.202 3.669
H -0.401 0.741 -3.757
C -0.334 -1.851 -0.501
H 1.277 -1.297 -2.505
H -0.141 -0.860 -4.462
O 0.710 1.163 -0.384

Structure: CN[C@@H]1CN[C@@]2([C@@H](O)C3CCC3)SCC[C@H]12

38
C12H22N2OS
C 1.490 -3.020 -1.269
H 2.139 -1.919 0.496
H 0.608 3.575 -0.714
H 1.689 -4.605 0.227
H 1.010 2.099 -1.612
H -0.777 -2.792 0.109
H 3.148 2.522 -0.598
H -2.176 2.875 1.142
H -3.814 1.836 -1.046
H -4.307 3.024 0.157
H 0.062 2.247 1.263
S 2.402 0.922 1.078
C 0.824 -0.605 -0.589
H -2.031 -0.672 0.670
H 2.408 3.313 0.799
N -0.190 -0.084 1.616
H -0.155 -0.685 -1.068
C -3.686 2.146 -0.009
H 0.267 -4.870 -0.798
C 0.232 -2.996 0.471
H 0.829 -2.811 -2.110
H -1.547 0.972 -0.950
H -4.053 1.337 0.634
H -0.074 -1.069 1.801
C 2.309 2.491 0.093
H 0.206 -3.117 1.554
C 0.907 -4.114 -0.350
O 1.701 -0.162 -1.612
C 1.250 -1.995 -0.138
C 0.945 2.543 -0.623
C 0.716 0.400 0.586
H 2.545 0.003 -1.173
H 2.504 -3.138 -1.640
H -2.187 0.547 1.935
N -2.289 2.492 0.211
C 0.051 1.741 0.289
C -1.397 1.359 0.060
C -1.558 0.209 1.110

Structure: CN[C@@H]1CN[C@]2([C@@H](O)C3CCC3)SCC[C@@H]12

43
C13H21F3N2O4
H -1.789 -1.063 -2.594
H -4.332 1.325 -1.851
H 1.209 -2.697 3.935
H 2.138 -2.416 2.458
C 1.034 0.054 1.777
C 0.101 0.747 -3.186
H 3.055 0.636 2.295
H -0.274 1.775 -3.161
N -2.352 0.705 -1.698
H -0.233 -0.732 3.349
C 2.716 1.093 0.237
F 0.559 3.809 0.223
H 0.541 -0.996 -2.117
C -1.502 -0.475 -1.718
H -1.090 -2.306 -0.657
F -0.892 3.456 -1.312
H -1.238 -1.218 1.495
N -1.088 -0.647 0.675
O 0.527 0.268 -4.211
H -4.188 -0.327 -1.240
C 0.605 0.500 -0.659
C -1.623 -1.360 -0.479
H -2.240 1.168 -0.804
H -2.671 -1.595 -0.294
H 1.405 -0.371 3.830
H 0.628 1.044 1.998
C 0.341 -0.455 0.518
C -0.024 -0.082 -1.925
O 1.962 0.639 -0.891
H -3.876 0.024 -2.946
C 2.519 0.203 1.448
O -0.007 1.755 -0.232
F 1.177 3.016 -1.677
H 2.436 2.121 0.476
H 2.959 -0.776 1.244
H 0.832 -1.394 0.214
C 0.217 2.966 -0.758
H 0.347 -3.875 2.148
C -3.756 0.406 -1.932
H 3.749 1.091 -0.101
C 0.807 -0.805 3.025
C 1.161 -2.276 2.928
O 0.148 -2.938 2.171

Structure: CN[C@@H]1CN[C@@H]2[C@@H](CCO)CCO[C@@]2(OC(F)(F)F)[C@@H]1C=O

43
C13H21F3N2O4
C -0.688 -1.681 1.334
H -1.814 -0.453 -1.056
C -0.884 2.784 -1.418
H -0.985 -2.499 3.882
O 1.377 -0.740 -1.574
N -1.596 0.087 -0.228
H -1.210 5.337 -1.142
H 0.276 -2.894 -1.837
C 0.239 -1.884 0.139
H -2.031 -3.862 3.499
H 1.878 2.112 -0.849
H -0.823 3.300 -2.382
O -1.259 4.905 -0.288
F 2.521 -1.613 2.047
H 0.612 4.032 -0.466
H 3.111 0.347 -1.830
H 1.059 -2.539 0.440
F 3.836 -0.024 1.448
C -0.436 3.749 -0.332
H -0.531 3.295 0.653
C -0.406 -2.615 -1.023
C -0.074 1.493 -1.520
C 2.867 -0.823 1.023
C 0.831 -0.543 -0.318
H 1.582 2.436 -2.552
H -2.597 -2.211 3.212
O -1.575 -2.924 -1.065
H -2.753 -1.282 0.809
C 2.065 0.389 -2.135
C -1.723 -2.872 3.172
H -1.931 2.536 -1.247
H -0.061 1.166 0.613
H -2.022 -0.023 1.800
C -0.243 0.591 -0.298
O 1.850 -0.051 0.608
H -1.762 -3.384 1.204
H -0.464 0.934 -2.379
F 3.367 -1.615 0.075
C 1.416 1.713 -1.753
C -1.841 -0.709 0.970
H 2.009 0.226 -3.209
N -1.107 -2.972 1.857
H -0.078 -1.221 2.116

Structure: CN[C@@H]1CN[C@@H]2[C@@H](CCO)CCO[C@]2(OC(F)(F)F)[C@@H]1C=O